# Proton affinities, calculated (isolated molecules, 298.15 K, ±0.5 kcal/mol)

## NC(CS)CC(=O)O

ion formed: atom; proton affinity (kcal/mol)
[NH3+]C(CS)CC(=O)O: N; 223.7

## FC(F)c1ncon1

FC(F)c1noc[nH+]1: N; 190.0
FC(F)c1nco[nH+]1: N; 183.0